A relaxed molecule, calculated positions (Å). Atoms in no particular order

17
C4H9BrO3
C 0.008 0.786 -0.552
H 1.803 1.677 -1.311
C -0.478 -0.329 0.374
O 0.203 -0.151 1.592
C -1.982 -0.196 0.563
H -0.324 1.746 -0.155
O 1.949 -0.393 -1.290
H 0.638 -1.577 -0.550
H -2.234 0.781 0.961
Br -2.660 -1.487 1.843
H 1.967 0.945 0.301
H -2.503 -0.386 -0.370
C 1.516 0.831 -0.685
O -0.248 -1.597 -0.165
H 2.902 -0.451 -1.213
H -0.446 0.643 -1.533
H -0.111 -0.842 2.187

Bonds of each atom but hydrogen, with their lengths:
C1: C3 1.529, H6 1.091, C13 1.515, H16 1.090
C3: C1 1.529, O4 1.407, C5 1.522, O14 1.397
O4: C3 1.407, H17 0.964
C5: C3 1.522, H9 1.085, Br10 1.940, H12 1.085
O7: C13 1.432, H15 0.958
Br10: C5 1.940
C13: C1 1.515, H2 1.091, O7 1.432, H11 1.090
O14: C3 1.397, H8 0.966

SMILES: OCCC(O)(O)CBr

Atoms in the order of the SMILES: O7, C13, C1, C3, O14, O4, C5, Br10